A relaxed molecule, calculated positions (Å). Atoms in the order of the SMILES, hydrogens last

# O=C1OC[C@@H](Cc2ccccc2)[C@@H]1S

Bonds of each atom but hydrogen, with their lengths:
O1: C2 1.19
C2: O1 1.19, O3 1.36, C13 1.52
O3: C2 1.36, C4 1.44
C4: O3 1.44, C5 1.53, H15 1.09, H16 1.09
C5: C4 1.53, C6 1.53, C13 1.52, H17 1.09
C6: C5 1.53, C7 1.50, H18 1.09, H19 1.09
C7: C6 1.50, C8 1.40, C12 1.39
C8: C7 1.40, C9 1.39, H20 1.08
C9: C8 1.39, C10 1.39, H21 1.08
C10: C9 1.39, C11 1.39, H22 1.08
C11: C10 1.39, C12 1.39, H23 1.08
C12: C7 1.39, C11 1.39, H24 1.08
C13: C2 1.52, C5 1.52, S14 1.81, H25 1.09
S14: C13 1.81, H26 1.35

atom,x (Å),y (Å),z (Å)
O1,-2.89,2.62,1.22
C2,-2.38,1.56,1.02
O3,-3.05,0.50,0.50
C4,-2.16,-0.62,0.36
C5,-1.02,-0.36,1.35
C6,0.27,-1.14,1.09
C7,0.96,-0.79,-0.20
C8,0.71,-1.51,-1.37
C9,1.32,-1.16,-2.57
C10,2.20,-0.09,-2.61
C11,2.47,0.63,-1.45
C12,1.85,0.28,-0.26
C13,-0.93,1.15,1.25
S14,-0.19,1.95,2.69
H15,-1.80,-0.66,-0.67
H16,-2.73,-1.52,0.58
H17,-1.38,-0.61,2.35
H18,0.04,-2.21,1.10
H19,0.95,-0.96,1.92
H20,0.03,-2.35,-1.34
H21,1.12,-1.73,-3.47
H22,2.68,0.19,-3.54
H23,3.16,1.46,-1.48
H24,2.07,0.84,0.64
H25,-0.39,1.43,0.35
H26,-0.89,3.09,2.55